Reaction energies (calculated, isolated molecules, 298.15 K, ±0.03 eV):

reaction: ΔH (eV), ΔG (eV)
O=C1CCC(O)CC1C1CC1 + O = OC1CCC(O)(O)C(C2CC2)C1: -0.344, 0.186
O=C1CCC(O)CC1CO + C#N = N#CC1(O)CCC(O)CC1CO: -0.559, -0.067